Distorted molecules: calculated positions (bohr) and forces (hartree/bohr, ±0.00018); atoms in the order of the SMILES, hydrogens last

## O=C(O)c1cccs1

Energy above the relaxed shape: 0.0435 hartree

atom x y z Fx Fy Fz
O1 -3.679 2.827 2.116 -0.1018 0.3082 0.1881
C2 -3.119 1.184 1.112 0.0983 -0.2717 -0.1673
O3 -4.770 -0.599 0.342 -0.0107 -0.0234 -0.0114
C4 -0.519 0.577 0.394 0.0105 -0.0130 -0.0087
C5 0.367 -1.502 -0.876 0.0002 0.0018 0.0010
C6 3.015 -1.422 -1.220 0.0020 0.0009 0.0003
C7 4.063 0.717 -0.200 0.0003 -0.0016 -0.0010
S8 1.864 2.630 1.171 -0.0005 -0.0005 -0.0001
H9 -6.410 -0.032 0.902 0.0012 -0.0012 -0.0009
H10 -0.855 -3.002 -1.517 -0.0001 0.0001 0.0000
H11 4.099 -2.865 -2.168 0.0002 0.0002 0.0000
H12 6.023 1.258 -0.191 0.0004 0.0002 0.0000

## C/C(=C/CC(=O)O)C(F)(F)F

Energy above the relaxed shape: 0.0391 hartree

atom x y z Fx Fy Fz
C1 -3.461 -0.449 -3.425 -0.0008 0.0534 0.0281
C2 -1.861 -0.509 -1.000 -0.0324 -0.0037 -0.0507
C3 0.614 -0.288 -1.037 0.0219 0.0152 0.0081
C4 2.250 -0.152 1.226 -0.0029 -0.0364 0.0678
C5 4.643 1.300 0.953 0.0570 0.0584 -0.0448
O6 5.576 2.237 -1.025 -0.0385 -0.0378 0.0466
O7 5.912 1.770 3.154 -0.0683 -0.0434 0.0113
C8 -3.335 -0.943 1.271 -0.0589 0.0625 0.0306
F9 -3.531 1.263 2.744 0.0034 -0.0054 -0.0203
F10 -5.822 -1.567 0.893 0.0222 0.0008 -0.0113
F11 -2.457 -2.517 2.827 0.0306 -0.0570 0.0333
H12 -4.841 1.219 -3.481 0.0148 -0.0257 0.0109
H13 -4.465 -2.136 -3.655 -0.0139 -0.0236 -0.0081
H14 -2.237 0.017 -4.920 0.0162 -0.0058 -0.0230
H15 1.665 0.030 -2.750 -0.0049 -0.0007 -0.0083
H16 1.221 0.484 3.105 0.0206 -0.0079 -0.0411
H17 2.875 -2.195 1.802 -0.0076 0.0330 -0.0106
H18 7.425 2.550 2.816 0.0415 0.0243 -0.0187

## C=CCCOCc1ccc([N+](=O)[O-])cc1

Energy above the relaxed shape: 0.0584 hartree

atom x y z Fx Fy Fz
C1 1.006 -7.071 1.444 0.0165 -0.0237 -0.0038
C2 0.047 -6.048 -0.683 0.0635 -0.0295 0.0678
C3 1.629 -5.241 -2.713 -0.0366 0.0031 -0.0754
C4 1.555 -2.384 -3.146 -0.0235 -0.0210 0.0284
O5 -1.118 -1.698 -3.626 0.0425 0.0041 0.0081
C6 -1.199 0.947 -3.744 -0.0524 0.0205 0.0129
C7 -1.028 2.357 -1.247 0.0214 0.0021 0.0321
C8 -0.022 4.983 -1.176 -0.0497 -0.1000 0.0670
C9 0.127 6.115 1.180 -0.0016 -0.0109 -0.0073
C10 -0.605 4.852 3.424 0.0019 -0.0324 -0.0646
N11 -0.358 6.062 5.744 -0.0276 0.0038 0.0474
O12 -1.114 5.027 7.681 0.0006 -0.0212 -0.0007
O13 0.345 8.209 5.800 0.0248 0.0421 -0.0127
C14 -1.509 2.363 3.320 -0.0003 -0.0041 0.0116
C15 -1.660 0.995 1.040 -0.0008 0.0376 -0.0203
H16 3.022 -7.640 1.507 -0.0127 0.0082 0.0021
H17 -0.137 -7.828 3.010 0.0030 0.0112 -0.0101
H18 -1.786 -5.731 -0.469 -0.0815 0.0199 -0.0130
H19 3.485 -5.958 -2.574 0.0232 -0.0033 0.0056
H20 0.792 -6.162 -4.544 0.0163 0.0171 0.0261
H21 2.258 -1.476 -1.364 -0.0068 -0.0002 -0.0185
H22 2.718 -1.991 -4.743 0.0061 0.0136 -0.0130
H23 -3.170 1.507 -4.397 0.0243 -0.0109 -0.0041
H24 0.203 1.726 -4.953 0.0116 0.0041 -0.0188
H25 0.452 5.686 -2.884 0.0186 0.0337 -0.0472
H26 0.876 7.955 1.177 0.0064 0.0207 0.0113
H27 -2.060 1.576 5.161 0.0029 -0.0011 -0.0125
H28 -2.435 -0.946 0.934 0.0098 0.0165 0.0017

## CP(C)COC(=O)OC[SiH3]

Energy above the relaxed shape: 0.0539 hartree

atom x y z Fx Fy Fz
C1 2.520 0.173 -3.015 -0.0265 -0.0367 -0.0383
P2 3.172 3.398 -2.366 0.0466 -0.0045 0.0415
C3 0.563 4.923 -3.615 -0.0770 0.0116 0.0312
C4 2.341 3.415 1.117 0.0109 -0.0543 -0.0318
O5 -0.045 2.320 1.759 -0.0098 0.0484 -0.0249
C6 -0.115 -0.011 2.447 0.0588 -0.0333 0.0438
O7 1.774 -1.275 3.021 -0.0345 0.0102 -0.0182
O8 -2.470 -0.632 2.844 -0.0217 -0.0374 0.0004
C9 -2.793 -3.363 3.683 -0.0827 0.0734 -0.0643
Si10 -3.028 -5.438 0.998 0.0662 -0.0423 -0.0135
H11 0.507 -0.388 -2.592 0.0177 0.0061 -0.0039
H12 3.726 -1.270 -2.208 0.0055 0.0066 0.0122
H13 2.812 -0.191 -5.101 -0.0076 0.0084 0.0177
H14 0.413 4.840 -5.567 0.0038 -0.0050 -0.0400
H15 0.382 6.924 -3.137 0.0096 -0.0012 0.0030
H16 -1.296 4.082 -2.877 0.0237 0.0075 -0.0090
H17 2.453 5.253 1.654 -0.0111 0.0562 0.0212
H18 3.750 2.405 2.172 0.0101 -0.0065 -0.0004
H19 -1.567 -3.668 4.988 0.0847 -0.0261 0.0790
H20 -4.622 -3.267 4.577 -0.0081 0.0002 0.0046
H21 -5.058 -5.023 -0.603 -0.0309 0.0100 -0.0194
H22 -3.126 -8.071 2.057 -0.0033 0.0075 -0.0030
H23 -0.503 -5.321 -0.552 -0.0244 0.0010 0.0120